Bond strengths of CC(C)c1nsc(OC(F)(F)F)n1 (computed, gas phase, 298.15 K, ±2 kJ/mol):

bond: radicals formed | bond dissociation enthalpy (kJ/mol)
- C-O: CC(C)c1nsc([O])n1 + F[C](F)F | 314
- C-C: [CH3] + C[CH]c1nsc(OC(F)(F)F)n1 | 327
- C-H: C[C](C)c1nsc(OC(F)(F)F)n1 + [H] | 359
- C-H: [CH2]C(C)c1nsc(OC(F)(F)F)n1 + [H] | 430
- C-C: C[CH]C + FC(F)(F)Oc1n[c]ns1 | 446
- C-O: CC(C)c1n[c]sn1 + [O]C(F)(F)F | 452
- C-F: CC(C)c1nsc(O[C](F)F)n1 + [F] | 531